## Reaction enthalpies from bond strengths (calculated, isolated molecules, 298.15 K, bond dissociation enthalpies in kJ/mol, ±1.9 kJ/mol)

OCc1c[nH]nn1 + hydrogen ([H][H]) → c1c[nH]nn1 + methanol (CO); broken C-C in OCc1c[nH]nn1 450, H-H in hydrogen ([H][H]) 435; formed C-H in c1c[nH]nn1 502, C-H in methanol (CO) 402; ΔH 885 - 904 = -19 kJ/mol

CSCN=CCC#N + hydrogen fluoride (F) → N#CCF + C=NCSC; broken C-C in CSCN=CCC#N 349, F-H in hydrogen fluoride (F) 570; formed C-F in N#CCF 413, C-H in C=NCSC 409; ΔH 919 - 822 = 97 kJ/mol